**Proton affinities (calculated, gas phase, 298.15 K, ±2 kJ/mol)**

**OCCCc1ccc(F)cc1**

ion formed            atom  proton affinity (kJ/mol)
[OH2+]CCCc1ccc(F)cc1  O     821.7

**OCCCc1ccncc1**

ion formed         atom  proton affinity (kJ/mol)
OCCCc1cc[nH+]cc1   N     963.9
[OH2+]CCCc1ccncc1  O     809.4

**OCCCl**

ion formed  atom  proton affinity (kJ/mol)
[OH2+]CCCl  O     763.0